## Isomers of C13H15ClO (calculated, isolated molecules, 298.15 K, from a machine-learned potential, ±1 kJ/mol)

isomer: relative enthalpy (kJ/mol)
OCC/C=C(\c1ccc(Cl)cc1)C1CC1: 2
OCC/C=C(/c1ccc(Cl)cc1)C1CC1: 0